Computed reaction enthalpies from bond strengths (isolated molecules, 298.15 K, bond dissociation enthalpies in kcal/mol, from a machine-learned potential, ±0.5 kcal/mol)

C=CCC(C)(C)C1CC1 + hydrogen, [H][H] -> methane, C + C=CCC(C)C1CC1: ΔH -11.6 kcal/mol
  broken: C-C in C=CCC(C)(C)C1CC1 85.0, H-H in hydrogen, [H][H] 104.1
  formed: C-H in methane, C 104.7, C-H in C=CCC(C)C1CC1 96.0